Computed acidities (gas phase, 298.15 K, ±0.02 eV)

CSc1cccc(S(C)(=O)=O)c1:

ion formed: atom; deprotonation enthalpy (eV)
[CH2-]S(=O)(=O)c1cccc(SC)c1: C; 15.678

C[Si](C)(C)c1cccc(C(=O)O)c1:

C[Si](C)(C)c1cccc(C(=O)[O-])c1: O; 14.705